Conformers (calculated, isolated molecules, atoms numbered as in the SMILES, hydrogens last, ±0.1 kcal/mol)

N#C[C@@]1(S(=O)(=O)N[C@H]2CC[C@@H](CN)CC2)CNC[C@H](C(F)F)C1

{"conformer": "1", "shape": "C2-C3-S4-O5 171°; C3-S4-N7-C8 105°; S4-N7-C8-C9 85°; C10-C11-C12-N13 -61°; C11-C12-N13-H33 -168°; C2 on C3 axial; S4 on C3 equatorial; C20 on C19 equatorial; N7 on C8 axial; C12 on C11 equatorial", "relative_energy_kcal_per_mol": 0.00}
{"conformer": "2", "shape": "C2-C3-S4-O5 165°; C3-S4-N7-C8 127°; S4-N7-C8-C9 149°; C10-C11-C12-N13 -62°; C11-C12-N13-H33 62°; C2 on C3 axial; S4 on C3 equatorial; C20 on C19 equatorial; N7 on C8 axial; C12 on C11 equatorial", "relative_energy_kcal_per_mol": 1.23}
{"conformer": "3", "shape": "C2-C3-S4-O5 152°; C3-S4-N7-C8 65°; S4-N7-C8-C9 71°; C10-C11-C12-N13 -174°; C11-C12-N13-H33 -172°; C2 on C3 axial; S4 on C3 equatorial; C20 on C19 equatorial; N7 on C8 axial; C12 on C11 equatorial", "relative_energy_kcal_per_mol": 1.84}
{"conformer": "4", "shape": "C2-C3-S4-O5 -173°; C3-S4-N7-C8 121°; S4-N7-C8-C9 160°; C10-C11-C12-N13 -61°; C11-C12-N13-H33 -167°; C2 on C3 axial; S4 on C3 equatorial; C20 on C19 equatorial; N7 on C8 equatorial; C12 on C11 axial", "relative_energy_kcal_per_mol": 1.90}
{"conformer": "5", "shape": "C2-C3-S4-O5 63°; C3-S4-N7-C8 -106°; S4-N7-C8-C9 153°; C10-C11-C12-N13 -173°; C11-C12-N13-H33 54°; C2 on C3 axial; S4 on C3 equatorial; C20 on C19 equatorial; N7 on C8 equatorial; C12 on C11 axial", "relative_energy_kcal_per_mol": 2.43}

N#C[C@@]1(S(=O)(=O)N[C@H]2CC[C@H](CN)CC2)CNC[C@@H](C(F)F)C1

{"conformer": "1", "shape": "C2-C3-S4-O5 174°; C3-S4-N7-C8 111°; S4-N7-C8-C9 84°; C10-C11-C12-N13 -61°; C11-C12-N13-H33 78°", "relative_energy_kcal_per_mol": 0.00}
{"conformer": "2", "shape": "C2-C3-S4-O5 167°; C3-S4-N7-C8 112°; S4-N7-C8-C9 81°; C10-C11-C12-N13 -180°; C11-C12-N13-H33 61°; hydrogen bond N17-H···O5 2.24 Å", "relative_energy_kcal_per_mol": 0.89}
{"conformer": "3", "shape": "C2-C3-S4-O5 165°; C3-S4-N7-C8 -99°; S4-N7-C8-C9 146°; C10-C11-C12-N13 175°; C11-C12-N13-H33 74°", "relative_energy_kcal_per_mol": 0.90}
{"conformer": "4", "shape": "C2-C3-S4-O5 168°; C3-S4-N7-C8 104°; S4-N7-C8-C9 86°; C10-C11-C12-N13 174°; C11-C12-N13-H33 172°", "relative_energy_kcal_per_mol": 2.62}
{"conformer": "5", "shape": "C2-C3-S4-O5 165°; C3-S4-N7-C8 140°; S4-N7-C8-C9 -72°; C10-C11-C12-N13 178°; C11-C12-N13-H33 61°; hydrogen bond N17-H···O5 2.24 Å", "relative_energy_kcal_per_mol": 3.65}

N#C[C@@]1(S(=O)(=O)N[C@H]2CC[C@H](CN)CC2)CNC[C@H](C(F)F)C1

{"conformer": "1", "shape": "C2-C3-S4-O5 -58°; C3-S4-N7-C8 -99°; S4-N7-C8-C9 147°; C10-C11-C12-N13 62°; C11-C12-N13-H33 168°", "relative_energy_kcal_per_mol": 0.00}
{"conformer": "2", "shape": "C2-C3-S4-O5 -54°; C3-S4-N7-C8 113°; S4-N7-C8-C9 83°; C10-C11-C12-N13 63°; C11-C12-N13-H33 70°", "relative_energy_kcal_per_mol": 1.26}
{"conformer": "3", "shape": "C2-C3-S4-O5 -177°; C3-S4-N7-C8 80°; S4-N7-C8-C9 -106°; C10-C11-C12-N13 62°; C11-C12-N13-H33 68°", "relative_energy_kcal_per_mol": 3.86}
{"conformer": "4", "shape": "C2-C3-S4-O5 -170°; C3-S4-N7-C8 -105°; S4-N7-C8-C9 155°; C10-C11-C12-N13 57°; C11-C12-N13-H33 69°", "relative_energy_kcal_per_mol": 4.04}
{"conformer": "5", "shape": "C2-C3-S4-O5 -54°; C3-S4-N7-C8 113°; S4-N7-C8-C9 84°; C10-C11-C12-N13 62°; C11-C12-N13-H33 168°", "relative_energy_kcal_per_mol": 4.25}

N#C[C@@]1(S(N)(=O)=O)CC[C@@H](S)[C@@H](Cl)[C@H]1Cc1ccc2ncsc2c1

{"conformer": "1", "shape": "C2-C3-S4-N5 65°; C3-S4-N5-H25 -112°; C9-C10-S11-H32 64°; C12-C14-C15-C16 -57°; C14-C15-C16-C17 -71°; C2 on C3 axial; S4 on C3 equatorial; S11 on C10 equatorial; Cl13 on C12 axial; C15 on C14 equatorial", "relative_energy_kcal_per_mol": 0.00}
{"conformer": "2", "shape": "C2-C3-S4-N5 -43°; C3-S4-N5-H25 97°; C9-C10-S11-H32 64°; C12-C14-C15-C16 -56°; C14-C15-C16-C17 107°; C2 on C3 axial; S4 on C3 equatorial; S11 on C10 equatorial; Cl13 on C12 axial; C15 on C14 equatorial", "relative_energy_kcal_per_mol": 0.78}
{"conformer": "3", "shape": "C2-C3-S4-N5 65°; C3-S4-N5-H25 -112°; C9-C10-S11-H32 -82°; C12-C14-C15-C16 -55°; C14-C15-C16-C17 -70°; C2 on C3 axial; S4 on C3 equatorial; S11 on C10 equatorial; Cl13 on C12 axial; C15 on C14 equatorial", "relative_energy_kcal_per_mol": 1.39}
{"conformer": "4", "shape": "C2-C3-S4-N5 -43°; C3-S4-N5-H25 -132°; C9-C10-S11-H32 -82°; C12-C14-C15-C16 -55°; C14-C15-C16-C17 -70°; C2 on C3 axial; S4 on C3 equatorial; S11 on C10 equatorial; Cl13 on C12 axial; C15 on C14 equatorial", "relative_energy_kcal_per_mol": 1.71}
{"conformer": "5", "shape": "C2-C3-S4-N5 -49°; C3-S4-N5-H25 113°; C9-C10-S11-H32 65°; C12-C14-C15-C16 -137°; C14-C15-C16-C17 -147°; C2 on C3 axial; S4 on C3 equatorial; S11 on C10 equatorial; Cl13 on C12 axial; C15 on C14 equatorial", "relative_energy_kcal_per_mol": 2.90}